**Bond strengths, computed (isolated molecules, 298.15 K, ±2 kJ/mol)**

NC(=O)c1ccc([N+](=O)[O-])cc1

bond: radicals formed | bond dissociation enthalpy (kJ/mol)
- C-N: NC(=O)c1cc[c]cc1 + O=[N+][O-] | 304
- C-N: amino radical, [NH2] + O=[C]c1ccc([N+](=O)[O-])cc1 | 414
- C-C: N[C]=O + O=[N+]([O-])c1cc[c]cc1 | 418
- N-H: [NH]C(=O)c1ccc([N+](=O)[O-])cc1 + hydrogen atom, [H] | 464
- C-H: NC(=O)c1[c]cc([N+](=O)[O-])cc1 + hydrogen atom, [H] | 467
- C-H: NC(=O)c1c[c]c([N+](=O)[O-])cc1 + hydrogen atom, [H] | 484

NCc1ccc(-c2ccc(C(F)(F)F)cc2)cc1

- C-N: amino radical, [NH2] + [CH2]c1ccc(-c2ccc(C(F)(F)F)cc2)cc1 | 304
- C-H: N[CH]c1ccc(-c2ccc(C(F)(F)F)cc2)cc1 + hydrogen atom, [H] | 331
- C-C: [CH2]N + FC(F)(F)c1ccc(-c2cc[c]cc2)cc1 | 401
- N-H: [NH]Cc1ccc(-c2ccc(C(F)(F)F)cc2)cc1 + hydrogen atom, [H] | 419
- C-C: NCc1ccc(-c2cc[c]cc2)cc1 + F[C](F)F | 465
- C-H: NCc1c[c]c(-c2ccc(C(F)(F)F)cc2)cc1 + hydrogen atom, [H] | 470
- C-H: NCc1[c]cc(-c2ccc(C(F)(F)F)cc2)cc1 + hydrogen atom, [H] | 472
- C-H: NCc1ccc(-c2[c]cc(C(F)(F)F)cc2)cc1 + hydrogen atom, [H] | 473
- C-H: NCc1ccc(-c2c[c]c(C(F)(F)F)cc2)cc1 + hydrogen atom, [H] | 477
- C-F: NCc1ccc(-c2ccc([C](F)F)cc2)cc1 + fluorine atom, [F] | 497
- C-C: NCc1cc[c]cc1 + FC(F)(F)c1cc[c]cc1 | 497

NCc1ccc(Br)cc1

- C-N: amino radical, [NH2] + [CH2]c1ccc(Br)cc1 | 306
- C-H: N[CH]c1ccc(Br)cc1 + hydrogen atom, [H] | 335
- C-Br: NCc1cc[c]cc1 + bromine atom, [Br] | 345
- C-C: [CH2]N + Brc1cc[c]cc1 | 401
- N-H: [NH]Cc1ccc(Br)cc1 + hydrogen atom, [H] | 419
- C-H: NCc1[c]cc(Br)cc1 + hydrogen atom, [H] | 471
- C-H: NCc1c[c]c(Br)cc1 + hydrogen atom, [H] | 476

NCc1ccc(C(F)(F)F)cc1

- C-N: amino radical, [NH2] + [CH2]c1ccc(C(F)(F)F)cc1 | 307
- C-H: N[CH]c1ccc(C(F)(F)F)cc1 + hydrogen atom, [H] | 332
- C-C: [CH2]N + FC(F)(F)c1cc[c]cc1 | 401
- N-H: [NH]Cc1ccc(C(F)(F)F)cc1 + hydrogen atom, [H] | 419
- C-C: NCc1cc[c]cc1 + F[C](F)F | 465
- C-H: NCc1[c]cc(C(F)(F)F)cc1 + hydrogen atom, [H] | 473
- C-H: NCc1c[c]c(C(F)(F)F)cc1 + hydrogen atom, [H] | 476
- C-F: NCc1ccc([C](F)F)cc1 + fluorine atom, [F] | 500

NCc1ccc(C2CC2)cc1

- C-N: amino radical, [NH2] + [CH2]c1ccc(C2CC2)cc1 | 304
- C-H: N[CH]c1ccc(C2CC2)cc1 + hydrogen atom, [H] | 336
- C-C: [CH2]N + [c]1ccc(C2CC2)cc1 | 399
- C-H: NCc1ccc([C]2CC2)cc1 + hydrogen atom, [H] | 408
- N-H: [NH]Cc1ccc(C2CC2)cc1 + hydrogen atom, [H] | 420
- C-H: NCc1ccc(C2[CH]C2)cc1 + hydrogen atom, [H] | 453
- C-H: NCc1c[c]c(C2CC2)cc1 + hydrogen atom, [H] | 469
- C-H: NCc1[c]cc(C2CC2)cc1 + hydrogen atom, [H] | 469
- C-C: NCc1cc[c]cc1 + [CH]1CC1 | 471

NCc1ccc(C=O)cc1

- C-N: amino radical, [NH2] + [CH2]c1ccc(C=O)cc1 | 302
- C-H: N[CH]c1ccc(C=O)cc1 + hydrogen atom, [H] | 325
- C-H: NCc1ccc([C]=O)cc1 + hydrogen atom, [H] | 380
- C-C: [CH2]N + O=Cc1cc[c]cc1 | 401
- C-C: NCc1cc[c]cc1 + formyl radical, [CH]=O | 417
- N-H: [NH]Cc1ccc(C=O)cc1 + hydrogen atom, [H] | 418
- C-H: NCc1[c]cc(C=O)cc1 + hydrogen atom, [H] | 472
- C-H: NCc1c[c]c(C=O)cc1 + hydrogen atom, [H] | 473

NCc1ccc(CN)cc1

- C-N: amino radical, [NH2] + [CH2]c1ccc(CN)cc1 | 305
- C-H: N[CH]c1ccc(CN)cc1 + hydrogen atom, [H] | 335
- C-C: [CH2]N + NCc1cc[c]cc1 | 398
- N-H: [NH]Cc1ccc(CN)cc1 + hydrogen atom, [H] | 420
- C-H: NCc1[c]cc(CN)cc1 + hydrogen atom, [H] | 470

NCc1ccc(CO)cc1

- C-N: amino radical, [NH2] + [CH2]c1ccc(CO)cc1 | 305
- C-H: N[CH]c1ccc(CO)cc1 + hydrogen atom, [H] | 334
- C-O: [CH2]c1ccc(CN)cc1 + hydroxyl radical, [OH] | 339
- C-H: NCc1ccc([CH]O)cc1 + hydrogen atom, [H] | 348
- C-C: [CH2]N + OCc1cc[c]cc1 | 399
- C-C: NCc1cc[c]cc1 + [CH2]O | 415
- N-H: [NH]Cc1ccc(CO)cc1 + hydrogen atom, [H] | 420
- O-H: NCc1ccc(C[O])cc1 + hydrogen atom, [H] | 439
- C-H: NCc1[c]cc(CO)cc1 + hydrogen atom, [H] | 470
- C-H: NCc1c[c]c(CO)cc1 + hydrogen atom, [H] | 471